**Reaction energies, computed (isolated molecules, 298.15 K, from a machine-learned potential, ±0.4 kcal/mol)**

reaction: type, ΔH (kcal/mol), Gibbs energy of reaction (kcal/mol)
CBN + ClCl = NBCCl + Cl: chlorination of a saturated carbon, -28.5, -27.8